## Tautomers, calculated (gas phase, 298.15 K, ±0.4 kcal/mol)

tautomer A	tautomer B	ΔH (A to B) (kcal/mol)	ΔG (A to B) (kcal/mol)
CC(=O)OCCOC=O	C=C(O)OCCOC=O	27.7	26.9
COC(=O)CCOC=O	COC(O)=CCOC=O	24.6	24.4
O=CCCOC=O	O=COCC=CO	7.9	8.1
O=COCC[N+](=O)[O-]	O=COCC=[N+]([O-])O	12.3	12.2
C=CS(=O)(=O)CCC(C)=O	C=CS(=O)(=O)CC=C(C)O	6.5	7.2
C=CS(=O)(=O)CCC(C)=O	C=CS(=O)(=O)CCC(=C)O	11.9	12.6
C=CS(=O)(=O)CCC(N)=O	C=CS(=O)(=O)CC=C(N)O	17.4	17.8
C=CS(=O)(=O)CCC(N)=O	C=CS(=O)(=O)CCC(=N)O	13.3	13.0
C=CS(=O)(=O)CCCC(=O)O	C=CS(=O)(=O)CCC=C(O)O	21.3	21.9
C=CS(=O)(=O)CCNC(C)=O	C=CS(=O)(=O)CCN=C(C)O	12.8	13.6
C=CS(=O)(=O)CCNC(C)=O	C=CS(=O)(=O)CCNC(=C)O	26.4	26.9
C=CS(=O)(=O)CC[N+](=O)[O-]	C=CS(=O)(=O)CC=[N+]([O-])O	10.2	9.8
CC(=O)NCCS(C)=O	CC(O)=NCCS(C)=O	13.0	13.7
CC(=O)NCCS(C)=O	C=C(O)NCCS(C)=O	25.8	27.3
CS(=O)CC[N+](=O)[O-]	CS(=O)CC=[N+]([O-])O	9.7	9.4
C#CCCC(C)=O	C#CCCC(=C)O	12.0	12.9
C#CCCC(C)=O	C#CCC=C(C)O	10.4	11.5